Bond lengths and angles, calculated (gas phase, atoms numbered as in the SMILES, hydrogens last)

**CCOc1ncc(Cl)c2cc(S(N)(=O)=O)ncc12**

bond: length (Å)
C1-C2: 1.506
C2-O3: 1.438
O3-C4: 1.336
C4:N5: 1.304
N5:C6: 1.361
C6:C7: 1.365
C7-Cl8: 1.724
C7:C9: 1.420
C9:C10: 1.412
C10:C11: 1.369
C11-S12: 1.777
S12-N13: 1.631
S12=O14: 1.427
S12=O15: 1.424
C11:N16: 1.350
N16:C17: 1.314
C17:C18: 1.413
C18:C4: 1.431
C18:C9: 1.407

angle: value (degrees)
C1-C2-O3: 106.8
C2-O3-C4: 116.6
O3-C4-N5: 120.6
O3-C4-C18: 115.8
N5-C4-C18: 123.7
C4-N5-C6: 118.0
N5-C6-C7: 123.7
C6-C7-Cl8: 120.2
C6-C7-C9: 119.4
Cl8-C7-C9: 120.4
C7-C9-C10: 125.1
C7-C9-C18: 117.3
C10-C9-C18: 117.7
C9-C10-C11: 117.4

**CCOc1ncc(Cl)nc1O**

bond: length (Å)
C1-C2: 1.506
C2-O3: 1.436
O3-C4: 1.335
C4:N5: 1.307
N5:C6: 1.350
C6:C7: 1.372
C7-Cl8: 1.725
C7:N9: 1.339
N9:C10: 1.306
C10-O11: 1.339
C10:C4: 1.422

angle: value (degrees)
C1-C2-O3: 106.8
C2-O3-C4: 116.0
O3-C4-N5: 122.2
O3-C4-C10: 117.0
N5-C4-C10: 120.8
C4-N5-C6: 117.8
N5-C6-C7: 120.5
C6-C7-Cl8: 120.5
C6-C7-N9: 122.5
Cl8-C7-N9: 117.0
C7-N9-C10: 116.8
N9-C10-O11: 119.9
N9-C10-C4: 121.6
O11-C10-C4: 118.6